# Heats of reaction (computed, gas phase, 298.15 K, ±0.03 eV)

reaction: type | reaction enthalpy (eV) | Gibbs energy of reaction (eV)
- O=C(O)c1ccnc(F)c1 → 2-fluoropyridine, Fc1ccccn1 + carbon dioxide, O=C=O: loss of carbon dioxide | -0.274 | -0.734
- O=C(O)c1ccnc(F)c1 + methanol, CO → COC(=O)c1ccnc(F)c1 + water, O: esterification with methanol | -0.235 | -0.183
- O=C(O)c1ccnc(F)c1 + nitric acid, O[N+](=O)[O-] → O=C(O)c1ccnc(F)c1[N+](=O)[O-] + water, O: nitration of the aromatic ring with nitric acid | -0.723 | -0.662
- O=C(O)c1ccnc(F)c1 + chlorine, ClCl → O=C(O)c1cc(F)ncc1Cl + hydrogen chloride, Cl: chlorination of the aromatic ring | -0.980 | -0.956
- O=C(O)c1ccnc(F)c1 + nitric acid, O[N+](=O)[O-] → O=C(O)c1cc(F)nc([N+](=O)[O-])c1 + water, O: nitration of the aromatic ring with nitric acid | -1.116 | -1.056
- O=C(O)c1ccnc(F)c1 + methane, C → Cc1ccnc(F)c1 + formic acid, O=CO: exchange of groups with methane | 0.286 | 0.170
- O=C(O)c1ccnc(F)c1 + methylamine, CN → CNC(=O)c1ccnc(F)c1 + water, O: condensation of the acid with methylamine | -0.290 | -0.268
- O=C(O)c1ccnc(F)c1 + chlorine, ClCl → O=C(O)c1cc(F)nc(Cl)c1 + hydrogen chloride, Cl: chlorination of the aromatic ring | -1.261 | -1.237
- O=C(O)c1ccnc(S)c1 + chlorine, ClCl → O=C(O)c1ccnc(S)c1Cl + hydrogen chloride, Cl: chlorination of the aromatic ring | -1.016 | -0.981
- O=C(O)c1ccnc(S)c1 + methylamine, CN → CNC(=O)c1ccnc(S)c1 + water, O: condensation of the acid with methylamine | -0.286 | -0.263
- O=C(O)c1ccnc(S)c1 + nitric acid, O[N+](=O)[O-] → O=C(O)c1cc(S)ncc1[N+](=O)[O-] + water, O: nitration of the aromatic ring with nitric acid | -0.925 | -0.858
- O=C(O)c1ccnc(S)c1 + chlorine, ClCl → O=C(O)c1cc(S)nc(Cl)c1 + hydrogen chloride, Cl: chlorination of the aromatic ring | -1.291 | -1.269
- O=C(O)c1ccnc(S)c1 → 2-mercaptopyridine, Sc1ccccn1 + carbon dioxide, O=C=O: loss of carbon dioxide | -0.253 | -0.715
- O=C(O)c1ccnc(S)c1 + methanol, CO → COC(=O)c1ccnc(S)c1 + water, O: esterification with methanol | -0.231 | -0.179
- O=C(O)c1ccnc(S)c1 + nitric acid, O[N+](=O)[O-] → O=C(O)c1ccnc(S)c1[N+](=O)[O-] + water, O: nitration of the aromatic ring with nitric acid | -0.848 | -0.764
- O=C(O)c1ccnc(S)c1 + methane, C → Cc1ccnc(S)c1 + formic acid, O=CO: exchange of groups with methane | 0.307 | 0.189